**Computed electron affinities of radicals (isolated molecules, 298.15 K, ±0.5 kcal/mol)**

radical	anion	electron affinity (kcal/mol)
N#C[CH]NC(=S)NCl	N#C[CH-]NC(=S)NCl	52.8
N#CC[N]C(=S)NCl	N#CC[N-]C(=S)NCl	89.0
N#CCNC(=S)[N]Cl	N#CCNC(=S)[N-]Cl	80.3
[CH2]C(=O)OC1CCN(O)C(=O)C1	[CH2-]C(=O)OC1CCN(O)C(=O)C1	50.9
CC(=O)OC1CCN([O])C(=O)C1	CC(=O)OC1CCN([O-])C(=O)C1	39.3
CC(=O)OC1[CH]C(=O)N(O)CC1	CC(=O)OC1[CH-]C(=O)N(O)CC1	54.9
CC(C)OC(=O)[CH]CF	CC(C)OC(=O)[CH-]CF	49.9
C=CC(C)[N]C=CSC	C=CC(C)[N-]C=CSC	36.1
[CH2]C(=O)OC(CS)=NO	[CH2-]C(=O)OC(CS)=NO	58.4
CC(=O)OC(C[S])=NO	CC(=O)OC(C[S-])=NO	58.5